Calculated vibrations (isolated molecules, harmonic)

C#CCOCCC, C6H10O

Frequencies (harmonic, cm-1): 38, 92, 142, 197, 221, 292, 321, 337, 460, 614, 638, 678, 767, 892, 917, 938, 955, 1041, 1079, 1140, 1162, 1186, 1282, 1294, 1325, 1382, 1395, 1418, 1437, 1487, 1492, 1503, 1517, 1526, 2172, 2987, 3006, 3029, 3042, 3046, 3085, 3107, 3115, 3134, 3464
Zero-point energy: 3.989 eV
Entropy at 298.15 K (vibrations below 60 cm^-1 counted as 60): 375.8 J/(mol K)
Rotational constants (GHz): 5.010, 1.385, 1.231

C#CCOCCOC, C6H10O2

Frequencies (harmonic, cm-1): 33, 66, 90, 126, 215, 233, 274, 301, 324, 348, 532, 628, 638, 677, 867, 884, 932, 1026, 1062, 1080, 1137, 1162, 1187, 1193, 1236, 1267, 1306, 1318, 1390, 1411, 1453, 1482, 1492, 1500, 1505, 1510, 1521, 2171, 2980, 2992, 3002, 3010, 3028, 3046, 3051, 3112, 3143, 3464
Zero-point energy: 4.116 eV
Entropy at 298.15 K (vibrations below 60 cm^-1 counted as 60): 403.1 J/(mol K)
Rotational constants (GHz): 7.606, 0.776, 0.733

C#CCOCN, C4H7NO

Frequencies (harmonic, cm-1): 71, 104, 209, 290, 321, 362, 436, 617, 641, 677, 830, 923, 951, 962, 1053, 1120, 1192, 1261, 1304, 1392, 1396, 1436, 1492, 1533, 1679, 2171, 3006, 3018, 3075, 3111, 3463, 3525, 3612
Zero-point energy: 2.928 eV
Entropy at 298.15 K (vibrations below 60 cm^-1 counted as 60): 344.7 J/(mol K)
Rotational constants (GHz): 8.685, 1.909, 1.667